Tautomers, computed (gas phase, 298.15 K, ±1.4 kJ/mol)

tautomer A: tautomer B | ΔH (A to B) (kJ/mol) | ΔG (A to B) (kJ/mol)
Cn1nnnc1S: Cn1[nH]nnc1=S | 84.7 | 86.8
Cn1nnnc1S: Cn1nn[nH]c1=S | -21.7 | -19.1
FC(F)Nc1cnon1: FC(F)N=c1cno[nH]1 | 79.4 | 80.1